**Bond strengths (computed, gas phase, 298.15 K, from a machine-learned potential, ±0.5 kcal/mol)**

CCCCC(C)C(C)(C)C:

{"bond": "C-C", "radicals_formed": "C[CH]CCCC + tert-butyl radical (C[C](C)C)", "bond_dissociation_enthalpy_kcal_per_mol": 81.4}
{"bond": "C-C", "radicals_formed": "CCCCC(C)[C](C)C + methyl radical ([CH3])", "bond_dissociation_enthalpy_kcal_per_mol": 84.4}
{"bond": "C-C", "radicals_formed": "[CH2]CCC + C[CH]C(C)(C)C", "bond_dissociation_enthalpy_kcal_per_mol": 84.9}
{"bond": "C-C", "radicals_formed": "CCCC[CH]C(C)(C)C + methyl radical ([CH3])", "bond_dissociation_enthalpy_kcal_per_mol": 85.7}
{"bond": "C-C", "radicals_formed": "[CH2]CC + [CH2]C(C)C(C)(C)C", "bond_dissociation_enthalpy_kcal_per_mol": 87.2}
{"bond": "C-C", "radicals_formed": "ethyl radical ([CH2]C) + [CH2]CC(C)C(C)(C)C", "bond_dissociation_enthalpy_kcal_per_mol": 87.5}
{"bond": "C-C", "radicals_formed": "methyl radical ([CH3]) + [CH2]CCC(C)C(C)(C)C", "bond_dissociation_enthalpy_kcal_per_mol": 89.1}
{"bond": "C-H", "radicals_formed": "CCCC[C](C)C(C)(C)C + hydrogen atom ([H])", "bond_dissociation_enthalpy_kcal_per_mol": 96.6}
{"bond": "C-H", "radicals_formed": "CCC[CH]C(C)C(C)(C)C + hydrogen atom ([H])", "bond_dissociation_enthalpy_kcal_per_mol": 97.6}
{"bond": "C-H", "radicals_formed": "CC[CH]CC(C)C(C)(C)C + hydrogen atom ([H])", "bond_dissociation_enthalpy_kcal_per_mol": 98.5}
{"bond": "C-H", "radicals_formed": "C[CH]CCC(C)C(C)(C)C + hydrogen atom ([H])", "bond_dissociation_enthalpy_kcal_per_mol": 98.6}
{"bond": "C-H", "radicals_formed": "[CH2]C(CCCC)C(C)(C)C + hydrogen atom ([H])", "bond_dissociation_enthalpy_kcal_per_mol": 100.0}
{"bond": "C-H", "radicals_formed": "[CH2]CCCC(C)C(C)(C)C + hydrogen atom ([H])", "bond_dissociation_enthalpy_kcal_per_mol": 101.3}
{"bond": "C-H", "radicals_formed": "[CH2]C(C)(C)C(C)CCCC + hydrogen atom ([H])", "bond_dissociation_enthalpy_kcal_per_mol": 101.4}

Nc1cccc(F)c1C=NO:

{"bond": "N-O", "radicals_formed": "[N]=Cc1c(N)cccc1F + hydroxyl radical ([OH])", "bond_dissociation_enthalpy_kcal_per_mol": 62.3}
{"bond": "O-H", "radicals_formed": "Nc1cccc(F)c1C=N[O] + hydrogen atom ([H])", "bond_dissociation_enthalpy_kcal_per_mol": 86.8}
{"bond": "N-H", "radicals_formed": "[NH]c1cccc(F)c1C=NO + hydrogen atom ([H])", "bond_dissociation_enthalpy_kcal_per_mol": 94.1}
{"bond": "C-H", "radicals_formed": "Nc1cccc(F)c1[C]=NO + hydrogen atom ([H])", "bond_dissociation_enthalpy_kcal_per_mol": 105.7}
{"bond": "C-N", "radicals_formed": "amino radical ([NH2]) + ON=Cc1[c]cccc1F", "bond_dissociation_enthalpy_kcal_per_mol": 109.0}
{"bond": "C-H", "radicals_formed": "Nc1c[c]cc(F)c1C=NO + hydrogen atom ([H])", "bond_dissociation_enthalpy_kcal_per_mol": 112.9}
{"bond": "C-H", "radicals_formed": "Nc1[c]ccc(F)c1C=NO + hydrogen atom ([H])", "bond_dissociation_enthalpy_kcal_per_mol": 114.2}
{"bond": "C-H", "radicals_formed": "Nc1cc[c]c(F)c1C=NO + hydrogen atom ([H])", "bond_dissociation_enthalpy_kcal_per_mol": 116.6}
{"bond": "C-C", "radicals_formed": "Nc1[c]c(F)ccc1 + [CH]=NO", "bond_dissociation_enthalpy_kcal_per_mol": 117.5}
{"bond": "C-F", "radicals_formed": "Nc1ccc[c]c1C=NO + fluorine atom ([F])", "bond_dissociation_enthalpy_kcal_per_mol": 126.0}